# Tautomers, calculated (isolated molecules, 298.15 K, ±1.4 to 3 kJ/mol)

{"tautomer_a": "N=C1C=CC(=CCCS)C=C1", "tautomer_b": "Nc1ccc(C=CCS)cc1", "delta_h_a_to_b_kj_per_mol": -75, "delta_g_a_to_b_kj_per_mol": -78}
{"tautomer_a": "C=CC(N)N=CC", "tautomer_b": "C=CNC(N)C=C", "delta_h_a_to_b_kj_per_mol": 20, "delta_g_a_to_b_kj_per_mol": 24}
{"tautomer_a": "NCC1=NC=CCC1=S", "tautomer_b": "NCc1ncccc1S", "delta_h_a_to_b_kj_per_mol": -120, "delta_g_a_to_b_kj_per_mol": -115}
{"tautomer_a": "C=CC(NC(C)=O)OC(O)=Cc1ccc(C)cc1", "tautomer_b": "C=CC(NC(C)=O)OC(=O)Cc1ccc(C)cc1", "delta_h_a_to_b_kj_per_mol": -83, "delta_g_a_to_b_kj_per_mol": -85}
{"tautomer_a": "C=CC(N=C(C)O)OC(O)=Cc1ccc(C)cc1", "tautomer_b": "C=CC(NC(C)=O)OC(=O)Cc1ccc(C)cc1", "delta_h_a_to_b_kj_per_mol": -145, "delta_g_a_to_b_kj_per_mol": -147}
{"tautomer_a": "C=CC(N=C(C)O)OC(=O)Cc1ccc(C)cc1", "tautomer_b": "C=CC(NC(C)=O)OC(=O)Cc1ccc(C)cc1", "delta_h_a_to_b_kj_per_mol": -51, "delta_g_a_to_b_kj_per_mol": -53}
{"tautomer_a": "C=CC(NC(=C)O)OC(O)=Cc1ccc(C)cc1", "tautomer_b": "C=CC(NC(C)=O)OC(=O)Cc1ccc(C)cc1", "delta_h_a_to_b_kj_per_mol": -202, "delta_g_a_to_b_kj_per_mol": -205}
{"tautomer_a": "N=C1C=CC(=CO)N1", "tautomer_b": "Nc1ccc(C=O)[nH]1", "delta_h_a_to_b_kj_per_mol": -67, "delta_g_a_to_b_kj_per_mol": -66}
{"tautomer_a": "N=C1CC=C(C=O)N1", "tautomer_b": "Nc1ccc(C=O)[nH]1", "delta_h_a_to_b_kj_per_mol": -51, "delta_g_a_to_b_kj_per_mol": -50}
{"tautomer_a": "N=C1C=CC(C=O)N1", "tautomer_b": "Nc1ccc(C=O)[nH]1", "delta_h_a_to_b_kj_per_mol": -74, "delta_g_a_to_b_kj_per_mol": -75}
{"tautomer_a": "NC1=NC(C=O)C=C1", "tautomer_b": "Nc1ccc(C=O)[nH]1", "delta_h_a_to_b_kj_per_mol": -59, "delta_g_a_to_b_kj_per_mol": -58}
{"tautomer_a": "CSCOC(O)=NCN", "tautomer_b": "CSCOC(=O)NCN", "delta_h_a_to_b_kj_per_mol": -71, "delta_g_a_to_b_kj_per_mol": -76}
{"tautomer_a": "CC(C)=C1C=CC=C(Cl)N1", "tautomer_b": "CC(C)c1cccc(Cl)n1", "delta_h_a_to_b_kj_per_mol": -102, "delta_g_a_to_b_kj_per_mol": -97}
{"tautomer_a": "O=c1cc(F)cc[nH]1", "tautomer_b": "Oc1cc(F)ccn1", "delta_h_a_to_b_kj_per_mol": -2, "delta_g_a_to_b_kj_per_mol": -2}
{"tautomer_a": "CC(C)C=C(O)N(C)CN", "tautomer_b": "CC(C)CC(=O)N(C)CN", "delta_h_a_to_b_kj_per_mol": -97, "delta_g_a_to_b_kj_per_mol": -100}
{"tautomer_a": "CC(C)C(Cc1ccc(N)cc1)N=O", "tautomer_b": "CC(C)C(Cc1ccc(N)cc1)=NO", "delta_h_a_to_b_kj_per_mol": -73, "delta_g_a_to_b_kj_per_mol": -70}
{"tautomer_a": "C=C(O)OC1=C(O)OC(OC)C1", "tautomer_b": "COC1CC(OC(C)=O)C(=O)O1", "delta_h_a_to_b_kj_per_mol": -220, "delta_g_a_to_b_kj_per_mol": -220}
{"tautomer_a": "C=C(O)OC1CC(OC)OC1=O", "tautomer_b": "COC1CC(OC(C)=O)C(=O)O1", "delta_h_a_to_b_kj_per_mol": -101, "delta_g_a_to_b_kj_per_mol": -104}
{"tautomer_a": "COC1CC(OC(C)=O)=C(O)O1", "tautomer_b": "COC1CC(OC(C)=O)C(=O)O1", "delta_h_a_to_b_kj_per_mol": -100, "delta_g_a_to_b_kj_per_mol": -99}